Computed acidities (gas phase, 298.15 K, from a machine-learned potential, ±0.02 eV)

CS(=O)(=O)C(Br)CCC(=O)O:

| ion formed | atom | deprotonation enthalpy (eV) |
| --- | --- | --- |
| CS(=O)(=O)C(Br)CCC(=O)[O-] | O | 14.320 |
| [CH2-]S(=O)(=O)C(Br)CCC(=O)O | C | 15.017 |
| CS(=O)(=O)[C-](Br)CCC(=O)O | C | 15.108 |
| CS(=O)(=O)C(Br)C[CH-]C(=O)O | C | 15.191 |

CS(=O)(=O)C(Br)CC[N+](=O)[O-]:

| ion formed | atom | deprotonation enthalpy (eV) |
| --- | --- | --- |
| CS(=O)(=O)C(Br)C[CH-][N+](=O)[O-] | C | 14.606 |
| CS(=O)(=O)[C-](Br)CC[N+](=O)[O-] | C | 15.029 |
| [CH2-]S(=O)(=O)C(Br)CC[N+](=O)[O-] | C | 15.152 |

CS(=O)(=O)CCC(F)Br:

| ion formed | atom | deprotonation enthalpy (eV) |
| --- | --- | --- |
| CS(=O)(=O)[CH-]CC(F)Br | C | 15.433 |
| [CH2-]S(=O)(=O)CCC(F)Br | C | 15.514 |